A relaxed molecule: computed positions (Å); atoms in no particular order

{"atoms": ["H", "C", "N", "H", "H", "H", "H", "N", "C", "C", "C", "C", "C", "C", "N", "C"],
 "positions": [[-2.086, -1.903, -1.171], [-2.514, 0.541, 2.478], [-3.127, 0.899, 3.391], [3.526, -0.351, -2.899], [0.241, -1.046, -1.599], [2.093, 0.601, 0.963], [1.435, 1.896, -0.001], [-0.53, 0.615, 1.209], [-1.62, -1.186, -0.509], [0.181, 0.203, 0.154], [1.554, 0.812, 0.038], [2.327, 0.354, -1.11], [-1.747, 0.093, 1.333], [-0.337, -0.716, -0.749], [-2.348, -0.789, 0.535], [2.957, -0.026, -2.064]]}

SMILES: C#CCc1ccnc(C#N)n1